Isomers, computed (isolated molecules, 298.15 K, machine-learned potential, ±0.01 eV)

C6H11NO4S:

isomer                               ΔH relative to the lowest isomer listed (eV)
CS(=O)(=O)[C@@H]1C[C@@H](CN)C(=O)O1  0.000
CS(=O)(=O)[C@@H]1C[C@H](CN)C(=O)O1   0.110

C11H12O2:

isomer                 ΔH relative to the lowest isomer listed (eV)
O=C(/C=C\Cc1ccccc1)CO  0.090
O=C(/C=C/Cc1ccccc1)CO  0.000

C16H25NO6S:

isomer                                                     ΔH relative to the lowest isomer listed (eV)
CC(=O)COC(=O)[C@@H]([C@@H](O)/C=N\O)[C@@]1(OC2CCC2)CCCSC1  0.123
CC(=O)COC(=O)[C@@H]([C@@H](O)/C=N/O)[C@@]1(OC2CCC2)CCCSC1  0.000
CC(=O)COC(=O)[C@@H]([C@@H](O)/C=N\O)[C@]1(OC2CCC2)CCCSC1   0.162
CC(=O)COC(=O)[C@@H]([C@@H](O)/C=N/O)[C@]1(OC2CCC2)CCCSC1   0.015

C8H17NO:

isomer                      ΔH relative to the lowest isomer listed (eV)
CN(C)[C@@H]1CC[C@H](CO)C1   0.005
CN(C)[C@@H]1CC[C@@H](CO)C1  0.000